A distorted molecule: calculated positions (Å) and forces (eV/Å, ±0.009); atoms in the order of the SMILES, hydrogens last

CSN[C@@H](C(=O)O)C(F)(F)F

Energy above the relaxed shape: 0.339 eV

atom x y z Fx Fy Fz
C1 1.786 1.820 -0.412 0.523 0.467 -0.364
S2 0.308 2.436 0.342 -1.256 -3.083 1.218
N3 -0.386 0.844 0.995 0.046 2.070 -0.479
C4 -0.787 -0.152 0.036 0.291 0.396 -0.085
C5 0.347 -1.114 -0.311 0.022 -0.046 0.030
O6 1.252 -1.367 0.437 -0.024 -0.003 -0.056
O7 0.220 -1.625 -1.542 0.047 -0.039 -0.047
C8 -1.968 -0.937 0.604 -0.035 0.057 0.067
F9 -1.662 -1.476 1.787 -0.005 0.001 -0.015
F10 -3.024 -0.150 0.772 0.011 -0.025 -0.008
F11 -2.324 -1.931 -0.214 0.005 -0.006 -0.006
H12 2.261 2.756 -0.705 0.379 -0.106 -0.215
H13 1.609 1.226 -1.307 -0.094 0.015 0.023
H14 2.440 1.284 0.272 -0.126 0.062 0.090
H15 0.183 0.439 1.728 0.256 0.267 -0.149
H16 -1.141 0.335 -0.871 -0.016 -0.047 -0.015
H17 0.952 -2.244 -1.670 -0.023 0.022 0.014